Bond lengths and angles of CN(C)C(=O)CCC(=O)N(C)C (computed, isolated molecules, atoms numbered as in the SMILES, hydrogens last)

| bond | length (Å) |
| --- | --- |
| C1-N2 | 1.450 |
| N2-C3 | 1.454 |
| N2-C4 | 1.357 |
| C4=O5 | 1.226 |
| C4-C6 | 1.519 |
| C6-C7 | 1.519 |
| C7-C8 | 1.519 |
| C8=O9 | 1.226 |
| C8-N10 | 1.359 |
| N10-C11 | 1.449 |
| N10-C12 | 1.448 |

| angle | value (degrees) |
| --- | --- |
| C1-N2-C3 | 116.5 |
| C1-N2-C4 | 117.9 |
| C3-N2-C4 | 122.7 |
| N2-C4-O5 | 122.5 |
| N2-C4-C6 | 118.3 |
| O5-C4-C6 | 119.2 |
| C4-C6-C7 | 109.1 |
| C6-C7-C8 | 109.9 |
| C7-C8-O9 | 120.7 |
| C7-C8-N10 | 117.2 |
| O9-C8-N10 | 122.1 |
| C8-N10-C11 | 118.8 |
| C8-N10-C12 | 123.1 |
| C11-N10-C12 | 116.2 |